Conformers (computed, isolated molecules, atoms numbered as in the SMILES, hydrogens last, ±0.004 eV):

**CC(=O)Oc1[nH]cnc1OC(F)(F)F**

conformer: shape, ΔE (eV)
1: C1-C2-O4-C5 -179°; C2-O4-C5-N6 -8°; N8-C9-O10-C11 93°; C9-O10-C11-F12 -180°; hydrogen bond N6-H···O3 2.07 Å, 0.000
2: C1-C2-O4-C5 -180°; C2-O4-C5-N6 0°; N8-C9-O10-C11 0°; C9-O10-C11-F12 61°; hydrogen bond N6-H···O3 2.06 Å, 0.064
3: C1-C2-O4-C5 -180°; C2-O4-C5-N6 1°; N8-C9-O10-C11 179°; C9-O10-C11-F12 -180°; hydrogen bond N6-H···O3 2.04 Å, 0.096

**CCC1C=CC=CC=C1**

1: C1-C2-C3-C4 -66°, 0.000
2: C1-C2-C3-C4 -176°, 0.054
3: C1-C2-C3-C4 65°, 0.154

**CC#CC[C@@H](CC=O)Cc1ccccc1**

1: C3-C4-C5-C6 -61°; C4-C5-C6-C7 -164°; C5-C6-C7-O8 6°; C4-C5-C9-C10 64°; C5-C9-C10-C11 -102°, 0.000
2: C3-C4-C5-C6 62°; C4-C5-C6-C7 -165°; C5-C6-C7-O8 6°; C4-C5-C9-C10 69°; C5-C9-C10-C11 -107°, 0.023
3: C3-C4-C5-C6 62°; C4-C5-C6-C7 -169°; C5-C6-C7-O8 4°; C4-C5-C9-C10 -70°; C5-C9-C10-C11 85°, 0.041
4: C3-C4-C5-C6 -63°; C4-C5-C6-C7 -65°; C5-C6-C7-O8 129°; C4-C5-C9-C10 59°; C5-C9-C10-C11 78°, 0.055
5: C3-C4-C5-C6 -64°; C4-C5-C6-C7 -69°; C5-C6-C7-O8 122°; C4-C5-C9-C10 171°; C5-C9-C10-C11 104°, 0.076